**Bond strengths, calculated (isolated molecules, 298.15 K, some bonds left out, machine-learned potential, ±2 kJ/mol)**

CCC(O)C(=O)OCS(C)(=O)=O

bond: radicals formed; bond dissociation enthalpy (kJ/mol)
- O-H: CCC([O])C(=O)OCS(C)(=O)=O + hydrogen atom ([H]); 457.2
- C-H: [CH2]S(=O)(=O)COC(=O)C(O)CC + hydrogen atom ([H]); 438.8
- C-H: [CH2]CC(O)C(=O)OCS(C)(=O)=O + hydrogen atom ([H]); 422.6
- C-O: CCC(O)[C]=O + CS(=O)(=O)C[O]; 422.2
- C-H: CCC(O)C(=O)O[CH]S(C)(=O)=O + hydrogen atom ([H]); 418.6
- C-H: C[CH]C(O)C(=O)OCS(C)(=O)=O + hydrogen atom ([H]); 418.2
- C-C: CC[CH]O + CS(=O)(=O)CO[C]=O; 386.6
- C-C: methyl radical ([CH3]) + [CH2]C(O)C(=O)OCS(C)(=O)=O; 383.2
- C-O: CC[CH]C(=O)OCS(C)(=O)=O + hydroxyl radical ([OH]); 375.5
- C-O: CCC(O)C([O])=O + [CH2]S(C)(=O)=O; 375.5
- C-H: CC[C](O)C(=O)OCS(C)(=O)=O + hydrogen atom ([H]); 343.2
- C-C: ethyl radical ([CH2]C) + CS(=O)(=O)COC(=O)[CH]O; 317.1
- C-S: CCC(O)C(=O)OC[S](=O)=O + methyl radical ([CH3]); 301.5
- C-S: [CH2]OC(=O)C(O)CC + C[S](=O)=O; 281.0

CCC(O)C(=O)OCSC

- O-H: CCC([O])C(=O)OCSC + hydrogen atom ([H]); 460.7
- C-H: [CH2]CC(O)C(=O)OCSC + hydrogen atom ([H]); 426.0
- C-H: C[CH]C(O)C(=O)OCSC + hydrogen atom ([H]); 419.3
- C-O: CCC(O)[C]=O + CSC[O]; 412.1
- C-H: [CH2]SCOC(=O)C(O)CC + hydrogen atom ([H]); 396.9
- C-H: CCC(O)C(=O)O[CH]SC + hydrogen atom ([H]); 396.0
- C-C: methyl radical ([CH3]) + [CH2]C(O)C(=O)OCSC; 383.6
- C-C: CC[CH]O + CSCO[C]=O; 379.9
- C-O: CC[CH]C(=O)OCSC + hydroxyl radical ([OH]); 377.9
- C-O: CCC(O)C([O])=O + [CH2]SC; 348.5
- C-H: CC[C](O)C(=O)OCSC + hydrogen atom ([H]); 348.3
- C-C: ethyl radical ([CH2]C) + CSCOC(=O)[CH]O; 316.4
- C-S: CCC(O)C(=O)OC[S] + methyl radical ([CH3]); 307.2
- C-S: [CH2]OC(=O)C(O)CC + C[S]; 302.8

CCCOC(=O)C(O)C#N

- O-H: CCCOC(=O)C([O])C#N + hydrogen atom ([H]); 470.3
- C-O: CCC[O] + N#CC(O)[C]=O; 435.6
- C-H: [CH2]CCOC(=O)C(O)C#N + hydrogen atom ([H]); 427.1
- C-H: CC[CH]OC(=O)C(O)C#N + hydrogen atom ([H]); 416.5
- C-C: CCCOC(=O)[CH]O + [C]#N; 415.3
- C-H: C[CH]COC(=O)C(O)C#N + hydrogen atom ([H]); 414.6
- C-O: [CH2]CC + N#CC(O)C([O])=O; 403.5
- C-C: ethyl radical ([CH2]C) + [CH2]OC(=O)C(O)C#N; 382.8
- C-C: methyl radical ([CH3]) + [CH2]COC(=O)C(O)C#N; 382.1
- C-O: CCCOC(=O)[CH]C#N + hydroxyl radical ([OH]); 348.4
- C-H: CCCOC(=O)[C](O)C#N + hydrogen atom ([H]); 330.8
- C-C: CCCO[C]=O + N#C[CH]O; 328.2

CCCOC(=O)C(O)C(=O)OC

- O-H: CCCOC(=O)C([O])C(=O)OC + hydrogen atom ([H]); 466.5
- C-H: [CH2]CCOC(=O)C(O)C(=O)OC + hydrogen atom ([H]); 425.7
- C-O: CCC[O] + COC(=O)C(O)[C]=O; 418.8
- C-H: [CH2]OC(=O)C(O)C(=O)OCCC + hydrogen atom ([H]); 418.3
- C-H: C[CH]COC(=O)C(O)C(=O)OC + hydrogen atom ([H]); 416.7
- C-O: CCCOC(=O)C(O)[C]=O + methoxy radical (C[O]); 416.2
- C-H: CC[CH]OC(=O)C(O)C(=O)OC + hydrogen atom ([H]); 414.4
- C-O: [CH2]CC + COC(=O)C(O)C([O])=O; 383.4
- C-C: methyl radical ([CH3]) + [CH2]COC(=O)C(O)C(=O)OC; 382.1
- C-C: ethyl radical ([CH2]C) + [CH2]OC(=O)C(O)C(=O)OC; 377.9
- C-O: CCCOC(=O)[CH]C(=O)OC + hydroxyl radical ([OH]); 375.4
- C-H: CCCOC(=O)[C](O)C(=O)OC + hydrogen atom ([H]); 342.6
- C-C: CCCOC(=O)[CH]O + CO[C]=O; 312.5
- C-C: CCCO[C]=O + COC(=O)[CH]O; 310.8

CCCOC(=O)C(O)C(C)=O

- O-H: CCCOC(=O)C([O])C(C)=O + hydrogen atom ([H]); 452.8
- C-H: [CH2]CCOC(=O)C(O)C(C)=O + hydrogen atom ([H]); 426.2
- C-O: CCC[O] + CC(=O)C(O)[C]=O; 416.7
- C-H: C[CH]COC(=O)C(O)C(C)=O + hydrogen atom ([H]); 416.1
- C-H: CC[CH]OC(=O)C(O)C(C)=O + hydrogen atom ([H]); 414.1
- C-H: [CH2]C(=O)C(O)C(=O)OCCC + hydrogen atom ([H]); 401.4
- C-O: [CH2]CC + CC(=O)C(O)C([O])=O; 382.1
- C-C: methyl radical ([CH3]) + [CH2]COC(=O)C(O)C(C)=O; 381.3
- C-C: ethyl radical ([CH2]C) + [CH2]OC(=O)C(O)C(C)=O; 377.1
- C-O: CCCOC(=O)[CH]C(C)=O + hydroxyl radical ([OH]); 366.6
- C-C: CCCOC(=O)C(O)[C]=O + methyl radical ([CH3]); 361.5
- C-H: CCCOC(=O)[C](O)C(C)=O + hydrogen atom ([H]); 325.3
- C-C: CCCO[C]=O + CC(=O)[CH]O; 300.0
- C-C: CCCOC(=O)[CH]O + acetyl radical (C[C]=O); 281.5

CCCOC(=O)C(O)C(N)=O

- N-H: CCCOC(=O)C(O)C([NH])=O + hydrogen atom ([H]); 484.9
- O-H: CCCOC(=O)C([O])C(N)=O + hydrogen atom ([H]); 460.0
- C-N: CCCOC(=O)C(O)[C]=O + amino radical ([NH2]); 429.0
- C-H: [CH2]CCOC(=O)C(O)C(N)=O + hydrogen atom ([H]); 425.8
- C-O: CCC[O] + NC(=O)C(O)[C]=O; 423.0
- C-H: C[CH]COC(=O)C(O)C(N)=O + hydrogen atom ([H]); 417.4
- C-H: CC[CH]OC(=O)C(O)C(N)=O + hydrogen atom ([H]); 414.8
- C-O: [CH2]CC + NC(=O)C(O)C([O])=O; 386.6
- C-C: methyl radical ([CH3]) + [CH2]COC(=O)C(O)C(N)=O; 383.7
- C-C: ethyl radical ([CH2]C) + [CH2]OC(=O)C(O)C(N)=O; 381.7
- C-O: CCCOC(=O)[CH]C(N)=O + hydroxyl radical ([OH]); 367.5
- C-C: CCCO[C]=O + NC(=O)[CH]O; 327.6
- C-H: CCCOC(=O)[C](O)C(N)=O + hydrogen atom ([H]); 327.5
- C-C: CCCOC(=O)[CH]O + N[C]=O; 305.7